Acidities, calculated (gas phase, 298.15 K, ±0.02 eV)

OCCc1cnsn1:

ion formed	atom	deprotonation enthalpy (eV)
[O-]CCc1cnsn1	O	15.777

CS(=O)(=O)CNCF:

ion formed	atom	deprotonation enthalpy (eV)
CS(=O)(=O)C[N-]CF	N	15.433
[CH2-]S(=O)(=O)CNCF	C	15.703
CS(=O)(=O)[CH-]NCF	C	15.750

CCc1ccc(O)o1:

ion formed	atom	deprotonation enthalpy (eV)
CCc1ccc([O-])o1	O	14.788

C#CC1CCOC1=O:

ion formed	atom	deprotonation enthalpy (eV)
C#C[C-]1CCOC1=O	C	15.171
[C-]#CC1CCOC1=O	C	16.000

OCc1nnc[nH]1:

ion formed	atom	deprotonation enthalpy (eV)
OCc1nnc[n-]1	N	14.414
[O-]Cc1nnc[nH]1	O	15.381

O=S(=O)(CCl)NCF:

ion formed	atom	deprotonation enthalpy (eV)
O=S(=O)(CCl)[N-]CF	N	14.378
O=S(=O)([CH-]Cl)NCF	C	15.423

Cc1ccc(CO)[nH]1:

ion formed	atom	deprotonation enthalpy (eV)
Cc1ccc(CO)[n-]1	N	15.249
Cc1ccc(C[O-])[nH]1	O	15.889

NC(=S)CC(F)F:

ion formed	atom	deprotonation enthalpy (eV)
[NH-]C(=S)CC(F)F	N	14.598